Bond dissociation enthalpies (computed, gas phase, 298.15 K, from a machine-learned potential, ±0.02 eV):

O=C1OC(Cl)CC1S:

| bond | radicals formed | bond dissociation enthalpy (eV) |
| --- | --- | --- |
| C-S | O=C1[CH]CC(Cl)O1 + sulfanyl radical, [SH] | 2.953 |
| C-Cl | O=C1O[CH]CC1S + chlorine atom, [Cl] | 3.610 |
| C-H | O=C1OC(Cl)C[C]1S + hydrogen atom, [H] | 3.634 |
| S-H | O=C1OC(Cl)CC1[S] + hydrogen atom, [H] | 3.866 |
| C-H | O=C1O[C](Cl)CC1S + hydrogen atom, [H] | 4.250 |
| C-H | O=C1OC(Cl)[CH]C1S + hydrogen atom, [H] | 4.283 |

C=CC(OC#N)C1CO1:

| bond | radicals formed | bond dissociation enthalpy (eV) |
| --- | --- | --- |
| C-O | C=C[CH]C1CO1 + N#C[O] | 2.204 |
| C-C | C=C[CH]OC#N + [CH]1CO1 | 3.567 |
| C-H | C=C[C](OC#N)C1CO1 + hydrogen atom, [H] | 3.701 |
| C-C | vinyl radical, [CH]=C + N#CO[CH]C1CO1 | 4.363 |
| C-H | C=CC(OC#N)[C]1CO1 + hydrogen atom, [H] | 4.502 |
| C-H | C=CC(OC#N)C1[CH]O1 + hydrogen atom, [H] | 4.539 |
| C-O | C=CC([O])C1CO1 + [C]#N | 4.778 |
| C-H | C=[C]C(OC#N)C1CO1 + hydrogen atom, [H] | 4.795 |
| C-H | [CH]=CC(OC#N)C1CO1 + hydrogen atom, [H] | 4.850 |